Effects of one substituent (calculated, isolated molecules, 298.15 K, ±0.02 eV)

Bond dissociation enthalpy:

substituent,molecule,product,bond dissociation enthalpy (eV)
chloro,COC(Cl)NC(=O)c1ccccc1,COC(Cl)NC(=O)c1cc[c]cc1 + [H],4.898
H,COCNC(=O)c1ccccc1,COCNC(=O)c1cc[c]cc1 + [H],4.897
cyclopropyl,COC(NC(=O)c1ccccc1)C1CC1,COC(NC(=O)c1cc[c]cc1)C1CC1 + [H],4.895
mercapto,COC(S)NC(=O)c1ccccc1,COC(S)NC(=O)c1cc[c]cc1 + [H],4.899
hydroxy,COC(O)NC(=O)c1ccccc1,COC(O)NC(=O)c1cc[c]cc1 + [H],4.896
formyl,COC(C=O)NC(=O)c1ccccc1,COC(C=O)NC(=O)c1cc[c]cc1 + [H],4.897
phenyl,COC(NC(=O)c1ccccc1)c1ccccc1,COC(NC(=O)c1cc[c]cc1)c1ccccc1 + [H],4.895
methylsulfonyl,COC(NC(=O)c1ccccc1)S(C)(=O)=O,COC(NC(=O)c1cc[c]cc1)S(C)(=O)=O + [H],4.891
methoxycarbonyl,COC(=O)C(NC(=O)c1ccccc1)OC,COC(=O)C(NC(=O)c1cc[c]cc1)OC + [H],4.897
hydroxymethyl,COC(CO)NC(=O)c1ccccc1,COC(CO)NC(=O)c1cc[c]cc1 + [H],4.895
tert-butyl,COC(NC(=O)c1ccccc1)C(C)(C)C,COC(NC(=O)c1cc[c]cc1)C(C)(C)C + [H],4.895
cyano,COC(C#N)NC(=O)c1ccccc1,COC(C#N)NC(=O)c1cc[c]cc1 + [H],4.904
amino,COC(N)NC(=O)c1ccccc1,COC(N)NC(=O)c1cc[c]cc1 + [H],4.894
carboxy,COC(NC(=O)c1ccccc1)C(=O)O,COC(NC(=O)c1cc[c]cc1)C(=O)O + [H],4.899
nitro,COC(NC(=O)c1ccccc1)[N+](=O)[O-],COC(NC(=O)c1cc[c]cc1)[N+](=O)[O-] + [H],4.900
ethynyl,C#CC(NC(=O)c1ccccc1)OC,C#CC(NC(=O)c1cc[c]cc1)OC + [H],4.898
carbamoyl,COC(NC(=O)c1ccccc1)C(N)=O,COC(NC(=O)c1cc[c]cc1)C(N)=O + [H],4.895
aminomethyl,COC(CN)NC(=O)c1ccccc1,COC(CN)NC(=O)c1cc[c]cc1 + [H],4.892
isopropyl,COC(NC(=O)c1ccccc1)C(C)C,COC(NC(=O)c1cc[c]cc1)C(C)C + [H],4.894
methyl,COC(C)NC(=O)c1ccccc1,COC(C)NC(=O)c1cc[c]cc1 + [H],4.896
trifluoromethyl,COC(NC(=O)c1ccccc1)C(F)(F)F,COC(NC(=O)c1cc[c]cc1)C(F)(F)F + [H],4.903
acetoxy,COC(NC(=O)c1ccccc1)OC(C)=O,COC(NC(=O)c1cc[c]cc1)OC(C)=O + [H],4.899
dimethylamino,COC(NC(=O)c1ccccc1)N(C)C,COC(NC(=O)c1cc[c]cc1)N(C)C + [H],4.893
ethyl,CCC(NC(=O)c1ccccc1)OC,CCC(NC(=O)c1cc[c]cc1)OC + [H],4.895
bromo,COC(Br)NC(=O)c1ccccc1,COC(Br)NC(=O)c1cc[c]cc1 + [H],4.899
methylthio,COC(NC(=O)c1ccccc1)SC,COC(NC(=O)c1cc[c]cc1)SC + [H],4.897
vinyl,C=CC(NC(=O)c1ccccc1)OC,C=CC(NC(=O)c1cc[c]cc1)OC + [H],4.896
acetamido,COC(NC(C)=O)NC(=O)c1ccccc1,COC(NC(C)=O)NC(=O)c1cc[c]cc1 + [H],4.891
acetyl,COC(NC(=O)c1ccccc1)C(C)=O,COC(NC(=O)c1cc[c]cc1)C(C)=O + [H],4.895
methoxy,COC(NC(=O)c1ccccc1)OC,COC(NC(=O)c1cc[c]cc1)OC + [H],4.895
fluoro,COC(F)NC(=O)c1ccccc1,COC(F)NC(=O)c1cc[c]cc1 + [H],4.898

substituent,molecule,product,bond dissociation enthalpy (eV)
carbamoyl,COCC(=O)N(C)CC(N)=O,COCC(=O)[N]CC(N)=O + [CH3],3.965
cyano,COCC(=O)N(C)CC#N,COCC(=O)[N]CC#N + [CH3],3.974
vinyl,C=CCN(C)C(=O)COC,C=CC[N]C(=O)COC + [CH3],3.935
nitro,COCC(=O)N(C)C[N+](=O)[O-],COCC(=O)[N]C[N+](=O)[O-] + [CH3],4.109
ethyl,CCCN(C)C(=O)COC,CCC[N]C(=O)COC + [CH3],3.856
isopropyl,COCC(=O)N(C)CC(C)C,COCC(=O)[N]CC(C)C + [CH3],3.851
formyl,COCC(=O)N(C)CC=O,COCC(=O)[N]CC=O + [CH3],3.967
methoxy,COCC(=O)N(C)COC,COC[N]C(=O)COC + [CH3],3.945
tert-butyl,COCC(=O)N(C)CC(C)(C)C,COCC(=O)[N]CC(C)(C)C + [CH3],3.805
dimethylamino,COCC(=O)N(C)CN(C)C,COCC(=O)[N]CN(C)C + [CH3],3.863
methyl,CCN(C)C(=O)COC,CC[N]C(=O)COC + [CH3],3.860
acetamido,COCC(=O)N(C)CNC(C)=O,COCC(=O)[N]CNC(C)=O + [CH3],4.038
aminomethyl,COCC(=O)N(C)CCN,COCC(=O)[N]CCN + [CH3],3.854
bromo,COCC(=O)N(C)CBr,COCC(=O)[N]CBr + [CH3],4.021
hydroxy,COCC(=O)N(C)CO,COCC(=O)[N]CO + [CH3],3.985
mercapto,COCC(=O)N(C)CS,COCC(=O)[N]CS + [CH3],3.951
cyclopropyl,COCC(=O)N(C)CC1CC1,COCC(=O)[N]CC1CC1 + [CH3],3.880
ethynyl,C#CCN(C)C(=O)COC,C#CC[N]C(=O)COC + [CH3],3.942
acetoxy,COCC(=O)N(C)COC(C)=O,COCC(=O)[N]COC(C)=O + [CH3],3.981
methylthio,COCC(=O)N(C)CSC,COCC(=O)[N]CSC + [CH3],3.931
phenyl,COCC(=O)N(C)Cc1ccccc1,COCC(=O)[N]Cc1ccccc1 + [CH3],3.908
fluoro,COCC(=O)N(C)CF,COCC(=O)[N]CF + [CH3],4.022
methoxycarbonyl,COCC(=O)N(C)CC(=O)OC,COCC(=O)[N]CC(=O)OC + [CH3],3.931
benzyl,COCC(=O)N(C)CCc1ccccc1,COCC(=O)[N]CCc1ccccc1 + [CH3],3.926
H,COCC(=O)N(C)C,C[N]C(=O)COC + [CH3],3.858
acetyl,COCC(=O)N(C)CC(C)=O,COCC(=O)[N]CC(C)=O + [CH3],3.975
amino,COCC(=O)N(C)CN,COCC(=O)[N]CN + [CH3],3.928
chloro,COCC(=O)N(C)CCl,COCC(=O)[N]CCl + [CH3],4.081
methylsulfonyl,COCC(=O)N(C)CS(C)(=O)=O,COCC(=O)[N]CS(C)(=O)=O + [CH3],4.066
trifluoromethyl,COCC(=O)N(C)CC(F)(F)F,COCC(=O)[N]CC(F)(F)F + [CH3],3.936
carboxy,COCC(=O)N(C)CC(=O)O,COCC(=O)[N]CC(=O)O + [CH3],4.003
hydroxymethyl,COCC(=O)N(C)CCO,COCC(=O)[N]CCO + [CH3],3.901

Imine formation with methylamine with CN:

substituent,molecule,product,reaction enthalpy (eV)
trifluoromethyl,CS(=O)(=O)c1cccc(C(=O)CC(F)(F)F)c1,CN=C(CC(F)(F)F)c1cccc(S(C)(=O)=O)c1 + O,-0.075
methylthio,CSCC(=O)c1cccc(S(C)(=O)=O)c1,CN=C(CSC)c1cccc(S(C)(=O)=O)c1 + O,-0.010
chloro,CS(=O)(=O)c1cccc(C(=O)CCl)c1,CN=C(CCl)c1cccc(S(C)(=O)=O)c1 + O,-0.089
methoxy,COCC(=O)c1cccc(S(C)(=O)=O)c1,CN=C(COC)c1cccc(S(C)(=O)=O)c1 + O,-0.025
bromo,CS(=O)(=O)c1cccc(C(=O)CBr)c1,CN=C(CBr)c1cccc(S(C)(=O)=O)c1 + O,-0.098
mercapto,CS(=O)(=O)c1cccc(C(=O)CS)c1,CN=C(CS)c1cccc(S(C)(=O)=O)c1 + O,-0.031
amino,CS(=O)(=O)c1cccc(C(=O)CN)c1,CN=C(CN)c1cccc(S(C)(=O)=O)c1 + O,0.020
isopropyl,CC(C)CC(=O)c1cccc(S(C)(=O)=O)c1,CN=C(CC(C)C)c1cccc(S(C)(=O)=O)c1 + O,-0.034
acetoxy,CC(=O)OCC(=O)c1cccc(S(C)(=O)=O)c1,CN=C(COC(C)=O)c1cccc(S(C)(=O)=O)c1 + O,-0.026
cyclopropyl,CS(=O)(=O)c1cccc(C(=O)CC2CC2)c1,CN=C(CC1CC1)c1cccc(S(C)(=O)=O)c1 + O,-0.011
methyl,CCC(=O)c1cccc(S(C)(=O)=O)c1,CCC(=NC)c1cccc(S(C)(=O)=O)c1 + O,0.008
nitro,CS(=O)(=O)c1cccc(C(=O)C[N+](=O)[O-])c1,CN=C(C[N+](=O)[O-])c1cccc(S(C)(=O)=O)c1 + O,-0.127
carbamoyl,CS(=O)(=O)c1cccc(C(=O)CC(N)=O)c1,CN=C(CC(N)=O)c1cccc(S(C)(=O)=O)c1 + O,0.007
methoxycarbonyl,COC(=O)CC(=O)c1cccc(S(C)(=O)=O)c1,CN=C(CC(=O)OC)c1cccc(S(C)(=O)=O)c1 + O,-0.067
cyano,CS(=O)(=O)c1cccc(C(=O)CC#N)c1,CN=C(CC#N)c1cccc(S(C)(=O)=O)c1 + O,-0.052
hydroxy,CS(=O)(=O)c1cccc(C(=O)CO)c1,CN=C(CO)c1cccc(S(C)(=O)=O)c1 + O,-0.024
methylsulfonyl,CS(=O)(=O)CC(=O)c1cccc(S(C)(=O)=O)c1,CN=C(CS(C)(=O)=O)c1cccc(S(C)(=O)=O)c1 + O,-0.074
carboxy,CS(=O)(=O)c1cccc(C(=O)CC(=O)O)c1,CN=C(CC(=O)O)c1cccc(S(C)(=O)=O)c1 + O,-0.082
H,CC(=O)c1cccc(S(C)(=O)=O)c1,CN=C(C)c1cccc(S(C)(=O)=O)c1 + O,-0.031
acetamido,CC(=O)NCC(=O)c1cccc(S(C)(=O)=O)c1,CN=C(CNC(C)=O)c1cccc(S(C)(=O)=O)c1 + O,-0.029
ethynyl,C#CCC(=O)c1cccc(S(C)(=O)=O)c1,C#CCC(=NC)c1cccc(S(C)(=O)=O)c1 + O,-0.057
ethyl,CCCC(=O)c1cccc(S(C)(=O)=O)c1,CCCC(=NC)c1cccc(S(C)(=O)=O)c1 + O,-0.008
hydroxymethyl,CS(=O)(=O)c1cccc(C(=O)CCO)c1,CN=C(CCO)c1cccc(S(C)(=O)=O)c1 + O,0.068
vinyl,C=CCC(=O)c1cccc(S(C)(=O)=O)c1,C=CCC(=NC)c1cccc(S(C)(=O)=O)c1 + O,-0.076
aminomethyl,CS(=O)(=O)c1cccc(C(=O)CCN)c1,CN=C(CCN)c1cccc(S(C)(=O)=O)c1 + O,0.046
dimethylamino,CN(C)CC(=O)c1cccc(S(C)(=O)=O)c1,CN=C(CN(C)C)c1cccc(S(C)(=O)=O)c1 + O,0.003
tert-butyl,CC(C)(C)CC(=O)c1cccc(S(C)(=O)=O)c1,CN=C(CC(C)(C)C)c1cccc(S(C)(=O)=O)c1 + O,0.026
fluoro,CS(=O)(=O)c1cccc(C(=O)CF)c1,CN=C(CF)c1cccc(S(C)(=O)=O)c1 + O,-0.047